Enthalpies of isomers, calculated (isolated molecules, 298.15 K)

C13H17NO3 (±0.3 kcal/mol):

isomer: relative enthalpy (kcal/mol)
CC(C)(C)/C=C\[C@H](O)c1ccc([N+](=O)[O-])cc1: 4.7
CC(C)(C)/C=C/[C@H](O)c1ccc([N+](=O)[O-])cc1: 0.0

C5H12N2O (±0.18 kcal/mol):

COC/N=C/N(C)C: 0.0
COC/N=C\N(C)C: 7.7

C5H9FO3S (±0.5 kcal/mol):

C[S@](=O)CC(=O)C[C@@H](O)F: 5.5
CC(=O)O[C@H](F)C[S@@](C)=O: 0.0
C[S@](=O)[C@@H](O)CC(=O)CF: 15.4
CS(=O)(=O)C/C(O)=C/CF: 10.2
C[S@](=O)[C@@H](O)C(=O)CCF: 14.9